Computed acidities of C#CCC(Cl)C(=O)NCC(F)(F)F (gas phase, 298.15 K, ±2 kJ/mol)

| ion formed | atom | deprotonation enthalpy (kJ/mol) |
| --- | --- | --- |
| C#CCC(Cl)C(=O)[N-]CC(F)(F)F | N | 1417.1 |
| C#CC[C-](Cl)C(=O)NCC(F)(F)F | C | 1484.7 |
| [C-]#CCC(Cl)C(=O)NCC(F)(F)F | C | 1504.5 |